Bonds broken and formed, computed (gas phase, 298.15 K, bond dissociation enthalpies in kcal/mol, machine-learned potential, ±0.6 kcal/mol):

CSCNC(=O)c1cccc(N(C)C)c1 + [H][H] -> CSCNC=O + CN(C)c1ccccc1
Broken: C-C in CSCNC(=O)c1cccc(N(C)C)c1 101.9, H-H in [H][H] 104.1
Formed: C-H in CSCNC=O 94.2, C-H in CN(C)c1ccccc1 112.1
ΔH = 206.0 - 206.3 = -0.3 kcal/mol